Reaction energies (calculated, gas phase, 298.15 K, ±0.8 kcal/mol)

| reaction | type | heat of reaction (kcal/mol) | Gibbs energy of reaction (kcal/mol) |
| --- | --- | --- | --- |
| C=CCC(=O)C=CC(O)CC(C)=O + O ⇌ C=CCC(=O)C=CC(O)CC(C)(O)O | hydration of the carbonyl group | -4.9 | 7.8 |
| C=CCC(=O)C=CC(O)CC(C)=O + CN ⇌ C=CCC(=O)C=CC(O)CC(C)=NC + O | imine formation with methylamine | -2.4 | -0.9 |
| C=CCC(=O)C=CC(O)CC(C)=O + [H][H] ⇌ C=CCC(=O)CCC(O)CC(C)=O | hydrogenation of the C=C bond | -29.1 | -18.7 |
| C=CCC(=O)C=CC(O)CC(C)=O + O ⇌ C=CCC(O)(O)C=CC(O)CC(C)=O | hydration of the carbonyl group | -4.4 | 8.4 |
| C=CCC(=O)C=CC(O)CC(C)=O + NO ⇌ C=CCC(=O)C=CC(O)CC(C)=NO + O | oxime formation | -10.7 | -8.9 |
| C=CCC(=O)C=CC(O)CC(C)=O + O ⇌ CC(=O)CC(O)C=CC(=O)CC(C)O | addition of water to the C=C bond | -12.0 | -0.1 |
| C=CCC(=O)C=CC(O)CC(C)=O + C=CC=C ⇌ C=CCC(=O)C1CC=CCC1C(O)CC(C)=O | Diels-Alder reaction with 1,3-butadiene | -37.8 | -22.3 |
| C=CCC(=O)C=CC(O)CC(C)=O ⇌ C=CCC(=O)C=CC=CC(C)=O + O | loss of water | 6.9 | -4.4 |
| C=CCC(=O)C=CC(O)c1ccc(OC)cc1 + O[N+](=O)[O-] ⇌ C=CCC(=O)C=CC(O)c1ccc(OC)c([N+](=O)[O-])c1 + O | nitration of the aromatic ring with nitric acid | -24.1 | -22.2 |
| C=CCC(=O)C=CC(O)c1ccc(OC)cc1 + Cl ⇌ C=CCC(=O)C(Cl)CC(O)c1ccc(OC)cc1 | addition of hydrogen chloride to the C=C bond | -12.9 | -1.7 |
| C=CCC(=O)C=CC(O)c1ccc(OC)cc1 + O[N+](=O)[O-] ⇌ C=CCC(=O)C=CC(O)c1ccc(OC)cc1[N+](=O)[O-] + O | nitration of the aromatic ring with nitric acid | -27.7 | -25.3 |
| C=CCC(=O)C=CC(O)c1ccc(OC)cc1 + O ⇌ COc1ccc(C(O)C=CC(=O)CC(C)O)cc1 | addition of water to the C=C bond | -15.7 | -3.6 |
| C=CCC(=O)C=CC(O)c1ccc(OC)cc1 + C#N ⇌ C=CCC(O)(C#N)C=CC(O)c1ccc(OC)cc1 | addition of hydrogen cyanide to the carbonyl group | -9.3 | 2.5 |
| C=CCC(=O)C=CC(O)c1ccc(OC)cc1 + [H][H] ⇌ CCCC(=O)C=CC(O)c1ccc(OC)cc1 | hydrogenation of the C=C bond | -30.4 | -21.4 |
| C=CCC(=O)C=CC(O)c1ccc(OC)cc1 + C=CC=C ⇌ C=CCC(=O)C1CC=CCC1C(O)c1ccc(OC)cc1 | Diels-Alder reaction with 1,3-butadiene | -39.6 | -23.6 |
| C=CCC(=O)C=CC(O)c1ccc(OC)cc1 + O ⇌ C=CCC(=O)C(O)CC(O)c1ccc(OC)cc1 | addition of water to the C=C bond | -12.4 | -0.3 |
| C=CCC(=O)C=CCO + BrBr ⇌ O=C(C=CCO)CC(Br)CBr | addition of bromine to the C=C bond | -30.4 | -19.3 |
| C=CCC(=O)C=CCO + BrBr ⇌ C=CCC(=O)C(Br)C(Br)CO | addition of bromine to the C=C bond | -25.9 | -14.8 |
| C=CCC(=O)C=CCO + Br ⇌ C=CCC(=O)C(Br)CCO | addition of hydrogen bromide to the C=C bond | -16.0 | -5.7 |
| C=CCC(=O)C=CCO + Cl ⇌ C=CCC(=O)C(Cl)CCO | addition of hydrogen chloride to the C=C bond | -13.0 | -2.6 |
| C=CCC(=O)C=CCO + O ⇌ C=CCC(=O)C(O)CCO | addition of water to the C=C bond | -12.8 | -1.5 |
| C=CCC(=O)C=CCO + Br ⇌ C=CCC(=O)CC(Br)CO | addition of hydrogen bromide to the C=C bond | -18.8 | -7.5 |
| C=CCC(=O)C=CCO + CO ⇌ C=CCC(O)(C=CCO)OC | addition of methanol to the carbonyl group | -6.9 | 5.8 |
| C=CCC(=O)C=CCO + C ⇌ C=CCC(=O)C=C + CCO | exchange of groups with methane | 4.5 | 1.7 |